Calculated geometry (gas phase, Å, at the energy minimum)

25
C8H12O4S
O 0.3714 3.0593 1.4598
C -0.7017 0.4748 1.7101
S -0.3401 0.6848 -1.6009
C -0.3260 -3.4153 -2.7444
H -1.7906 -0.7483 -0.3842
H 0.8595 0.5306 3.1648
O -0.7050 1.9201 -0.8483
H -0.0238 2.4762 0.7811
C 1.4461 0.5636 -1.5733
C -0.8466 -2.4424 -2.0073
H -1.8293 -2.0216 -2.1848
H 1.8149 1.2876 -2.2949
C -0.1093 -0.4036 0.8971
C -0.6974 -0.7357 -0.4132
C 0.4260 2.5376 2.6871
H 0.6560 -3.8124 -2.5384
O 0.8545 3.1739 3.6108
H 1.7347 -0.4445 -1.8645
O -0.1691 -1.9207 -0.9342
C -0.0351 1.0908 2.8908
H 0.8864 -0.7801 1.0992
H -0.9015 -3.8246 -3.5576
H -1.6947 0.8314 1.4584
H 1.8056 0.8120 -0.5774
H -0.6850 1.1064 3.7641

Structure: C=CO[C@@H](/C=C/CC(=O)O)[S@](C)=O

25
C8H12O4S
H 3.0792 -2.9507 -1.6488
C -1.5931 -2.2457 -1.1480
C 2.2977 -1.5439 -0.2959
H -0.9916 0.8691 1.6770
H -2.4391 1.7861 0.1474
O -2.2999 0.1820 -0.4911
H 1.4431 1.2145 -1.2068
H -2.5507 -2.4566 -1.6167
C -1.6202 2.9164 1.4668
H -0.0171 2.0803 2.5469
H 4.0989 -2.5671 -0.1396
O -1.6053 3.9396 2.0969
H -0.7951 -2.8028 -1.6312
C 3.2087 -2.4083 -0.7248
H 2.4005 -0.9762 0.6203
H -1.6405 -2.4574 -0.0815
O -2.5685 2.6605 0.5671
C 0.7597 0.9926 -0.3960
H -0.0331 -0.7571 0.6103
C 0.2549 -0.4116 -0.3876
C -0.5338 1.8544 1.6160
S -1.2967 -0.4970 -1.3667
C 0.4234 1.9555 0.4669
H 0.8706 2.9330 0.3264
O 1.1477 -1.3096 -1.0071

Structure: C=CO[C@@H](/C=C\CC(=O)O)[S@@](C)=O

32
C10H18O3Si
C -0.8996 0.1452 -0.0201
H 0.3340 -1.6684 -0.0212
H -3.4778 -1.6489 1.0088
C 2.9282 -0.9612 2.7965
C 1.3436 -0.1688 1.0434
O 2.4033 -0.2995 3.6516
H -1.0389 0.9686 0.6923
C 2.5786 -0.9572 1.3311
C -0.4281 -0.5171 -2.9686
O -2.0829 -0.6669 -0.0415
H -2.6350 -1.2125 3.2215
O 3.9483 -1.8067 3.0526
Si -0.7568 0.8757 -1.7737
H 1.5959 1.6024 -1.5004
H 4.1201 -1.7442 4.0004
H -2.5832 2.5161 -1.4516
H -3.1897 1.0196 -2.1602
H 0.7817 2.5472 -2.7478
H -0.3870 -0.1477 -3.9943
H 0.4848 2.8957 -1.0464
H 3.4490 -0.5477 0.8100
C -2.0935 -0.8212 2.3750
C 0.3087 -0.6496 0.3552
H 0.5215 -1.0081 -2.7529
C 0.6581 2.0921 -1.7639
H -1.2186 -1.2660 -2.9112
H -2.3243 2.1876 -3.1643
C -2.5779 -1.0686 1.1577
C -2.3632 1.7297 -2.1747
H 1.3077 0.8396 1.4409
H -1.1866 -0.2691 2.5591
H 2.4797 -1.9898 0.9967

Structure: C=CO[C@@H](/C=C/CC(=O)O)[Si](C)(C)C

29
C11H16O2
C 2.9855 -1.2438 -1.1520
C 4.4640 -1.4835 -1.3184
C -1.7818 0.1640 -0.3067
C -2.3295 0.8392 -1.3175
H -1.2110 1.9588 0.7101
C 0.5249 0.7301 0.5191
H -4.2445 1.5807 2.7632
H -2.2392 1.9157 -1.3889
H 4.8502 -0.8573 -2.1234
H -2.4517 -1.7499 -0.9824
O -1.1894 0.3977 2.0483
H -2.8772 0.3318 -2.0997
H 0.4934 0.0604 -1.4627
H 4.9955 -1.2029 -0.4090
H -3.3984 1.8205 1.1340
H -2.3872 -1.5744 0.7781
C 1.1036 0.3226 -0.6072
H 4.6459 -2.5286 -1.5472
H -2.4041 0.3012 3.6329
H 2.9697 0.8390 -1.5341
C -3.3846 1.4189 2.1332
H 1.1268 0.9751 1.3879
C -0.9562 0.8927 0.7260
O 2.1686 -2.1196 -1.3256
H 3.1022 0.4328 0.1598
C 2.5794 0.1674 -0.7623
C -1.8874 -1.3216 -0.1570
H -0.8974 -1.7789 -0.1321
C -2.3703 0.7120 2.6336

Structure: C=CO[C@@H](/C=C/CC(C)=O)C(=C)C